Calculated electron affinities of radicals (gas phase, 298.15 K, ±2 kJ/mol):

radical: anion, electron affinity (kJ/mol)
CC1CCCO[N]C1C(F)(F)F: CC1CCCO[N-]C1C(F)(F)F, 127